**Computed geometry and vibrations (gas phase, Å, at the energy minimum)**

C#CC[C@H]1CC[C@@H](CC(C)=O)C1, C11H16O:

Frequencies (harmonic, cm-1): 14, 43, 50, 90, 113, 121, 148, 181, 272, 309, 338, 349, 364, 427, 473, 527, 592, 610, 637, 645, 651, 777, 813, 841, 850, 892, 904, 914, 963, 976, 994, 1000, 1036, 1075, 1099, 1124, 1140, 1175, 1189, 1211, 1237, 1255, 1271, 1294, 1295, 1332, 1334, 1351, 1358, 1372, 1392, 1396, 1421, 1454, 1474, 1480, 1486, 1490, 1496, 1514, 1774, 2170, 3010, 3016, 3028, 3037, 3040, 3043, 3049, 3054, 3058, 3080, 3088, 3105, 3111, 3114, 3163, 3464
Zero-point energy: 640 kJ/mol
Entropy at 298.15 K (vibrations below 60 cm^-1 counted as 60): 476.6 J/(mol K)
Rotational constants (GHz): 1.684, 0.461, 0.442

28
C11H16O
C -3.483 -1.507 0.676
C -3.234 -0.456 0.140
C -2.898 0.820 -0.491
C -1.470 1.279 -0.177
C -1.187 1.440 1.339
C 0.088 0.628 1.614
C 0.786 0.541 0.256
C 1.852 -0.534 0.191
C 2.636 -0.559 -1.104
C 3.495 -1.777 -1.335
O 2.582 0.345 -1.909
C -0.391 0.319 -0.690
H -3.720 -2.431 1.142
H -3.610 1.576 -0.154
H -3.025 0.725 -1.571
H -1.335 2.245 -0.668
H -2.023 1.084 1.940
H -1.034 2.491 1.583
H 0.716 1.068 2.388
H -0.179 -0.382 1.937
H 1.245 1.505 0.021
H 2.584 -0.405 0.996
H 1.410 -1.523 0.351
H 4.077 -2.012 -0.444
H 2.848 -2.633 -1.532
H 4.150 -1.617 -2.185
H -0.139 0.484 -1.736
H -0.740 -0.714 -0.578

C1SC[C@H]([C@@H]2CO2)S1, C5H8OS2:

Frequencies (harmonic, cm-1): 70, 86, 154, 202, 303, 314, 390, 444, 586, 706, 717, 760, 776, 827, 852, 872, 931, 953, 1032, 1083, 1106, 1113, 1159, 1172, 1189, 1210, 1235, 1263, 1284, 1309, 1454, 1466, 1476, 1535, 3058, 3071, 3074, 3112, 3124, 3140, 3151, 3210
Zero-point energy: 329 kJ/mol
Entropy at 298.15 K (vibrations below 60 cm^-1 counted as 60): 377.8 J/(mol K)
Rotational constants (GHz): 2.566, 1.090, 0.860

16
C5H8OS2
C -0.891 1.825 1.473
S -0.734 2.203 -0.275
C 0.770 1.222 -0.423
C 0.503 -0.149 0.189
C -0.266 -1.038 -0.745
C -0.025 -2.475 -0.778
O 0.516 -1.619 -1.793
S -0.423 0.085 1.743
H -1.928 1.961 1.768
H -0.250 2.472 2.067
H 1.020 1.127 -1.479
H 1.587 1.722 0.096
H 1.451 -0.631 0.434
H -1.234 -0.661 -1.056
H 0.710 -2.902 -0.106
H -0.808 -3.142 -1.115

NNc1c(Cl)cccc1/C=N/O, C7H8ClN3O:

Frequencies (harmonic, cm-1): 62, 100, 124, 155, 181, 219, 254, 290, 311, 347, 372, 387, 397, 426, 544, 559, 568, 614, 698, 755, 776, 793, 895, 921, 950, 968, 973, 981, 1002, 1108, 1138, 1184, 1226, 1249, 1298, 1306, 1325, 1334, 1449, 1483, 1488, 1560, 1624, 1646, 1674, 1693, 3120, 3183, 3204, 3219, 3465, 3542, 3582, 3842
Zero-point energy: 398 kJ/mol
Entropy at 298.15 K (vibrations below 60 cm^-1 counted as 60): 437.4 J/(mol K)
Rotational constants (GHz): 1.292, 0.578, 0.410

20
C7H8ClN3O
N -2.003 1.340 -1.482
N -0.657 1.232 -1.036
C -0.165 -0.001 -0.633
C -0.255 -1.144 -1.446
Cl -0.886 -1.036 -3.059
C 0.227 -2.381 -1.045
C 0.857 -2.517 0.183
C 1.007 -1.400 0.986
C 0.510 -0.150 0.606
C 0.718 0.929 1.567
N 0.448 2.158 1.335
O 0.740 2.940 2.456
H -2.028 1.133 -2.470
H -2.574 0.640 -1.017
H -0.471 1.957 -0.358
H 0.124 -3.220 -1.717
H 1.237 -3.477 0.497
H 1.508 -1.486 1.941
H 1.138 0.657 2.532
H 0.524 3.826 2.158

O=C(O)OB(OC(F)(F)F)c1cn(/C=N\O)c(Cl)c1C(=O)O, C8H5BClF3N2O7:

Frequencies (harmonic, cm-1): 16, 26, 39, 49, 52, 68, 75, 81, 109, 123, 135, 150, 165, 207, 216, 229, 258, 270, 310, 334, 352, 413, 429, 444, 499, 513, 548, 563, 569, 575, 602, 614, 631, 637, 655, 669, 708, 716, 723, 780, 799, 805, 839, 875, 890, 902, 952, 995, 1062, 1101, 1162, 1222, 1225, 1240, 1251, 1274, 1299, 1323, 1350, 1369, 1391, 1412, 1426, 1430, 1466, 1560, 1580, 1724, 1784, 1837, 3250, 3328, 3768, 3816, 3836
Zero-point energy: 419 kJ/mol
Entropy at 298.15 K (vibrations below 60 cm^-1 counted as 60): 632.9 J/(mol K)
Rotational constants (GHz): 0.323, 0.194, 0.133

27
C8H5BClF3N2O7
O -0.829 2.393 1.333
C -0.215 1.918 2.244
O 0.291 2.583 3.276
O 0.018 0.608 2.436
B 0.037 -0.322 1.432
O -0.117 -1.640 1.822
C -0.406 -2.030 3.081
F 0.564 -1.729 3.934
F -1.534 -1.484 3.527
F -0.561 -3.346 3.081
C 0.168 -0.115 -0.089
C -0.474 -0.956 -0.955
N -0.280 -0.519 -2.255
C -0.799 -1.027 -3.450
N -1.433 -2.110 -3.673
O -1.619 -2.900 -2.541
C 0.514 0.616 -2.201
Cl 1.003 1.396 -3.629
C 0.810 0.893 -0.891
C 1.704 1.923 -0.359
O 2.073 1.956 0.791
O 2.097 2.831 -1.267
H 0.091 3.512 3.120
H -1.076 -1.819 -0.759
H -0.630 -0.406 -4.313
H -2.087 -3.659 -2.899
H 2.689 3.432 -0.797

CON/C(=N/c1cnno1)OCCc1ncsn1, C8H10N6O3S:

Frequencies (harmonic, cm-1): 23, 44, 50, 55, 66, 86, 94, 115, 155, 171, 196, 242, 260, 287, 331, 337, 381, 411, 479, 508, 514, 599, 616, 626, 678, 690, 718, 719, 740, 770, 793, 815, 827, 849, 861, 878, 943, 967, 972, 983, 1004, 1044, 1079, 1118, 1126, 1142, 1184, 1225, 1230, 1258, 1280, 1286, 1339, 1344, 1356, 1398, 1413, 1431, 1436, 1449, 1469, 1472, 1486, 1512, 1515, 1537, 1620, 1700, 3044, 3060, 3085, 3128, 3129, 3153, 3158, 3234, 3307, 3578
Zero-point energy: 533 kJ/mol
Entropy at 298.15 K (vibrations below 60 cm^-1 counted as 60): 554.7 J/(mol K)
Rotational constants (GHz): 0.804, 0.232, 0.210

28
C8H10N6O3S
C 2.784 -1.488 -0.816
O 2.208 -0.190 -0.933
N 2.122 0.395 0.341
C 0.847 0.488 0.851
N 0.526 1.563 1.475
C -0.511 1.603 2.365
C -1.346 2.627 2.699
N -2.165 2.169 3.695
N -1.894 0.982 3.995
O -0.803 0.554 3.143
O 0.162 -0.633 0.656
C -1.269 -0.559 0.496
C -1.608 -1.427 -0.697
C -0.882 -0.960 -1.918
N -0.883 0.373 -2.236
C -0.164 0.536 -3.314
S 0.474 -0.931 -3.895
N -0.218 -1.800 -2.680
H 3.774 -1.427 -0.367
H 2.140 -2.137 -0.227
H 2.852 -1.862 -1.834
H 2.583 1.294 0.331
H -1.408 3.622 2.306
H -1.557 0.474 0.314
H -1.738 -0.922 1.406
H -2.686 -1.372 -0.865
H -1.346 -2.465 -0.507
H 0.007 1.492 -3.785